**Geometry, computed (isolated molecules, Å, at the energy minimum)**

**C=CN(N)C1(P(C)C)CCCC1, C9H19N2P**

Rotational constants (GHz): 0.934, 0.788, 0.623

31
C=CN(N)C1(P(C)C)CCCC1
C 0.626 -0.779 2.920
C 0.692 -0.195 1.710
N -0.338 -0.058 0.811
N -1.551 -0.695 1.120
C -0.113 0.284 -0.604
P 0.582 -1.054 -1.715
C -0.290 -2.537 -1.070
C 2.232 -1.369 -0.966
C -1.427 0.815 -1.194
C -1.621 2.177 -0.515
C -0.192 2.684 -0.216
C 0.742 1.559 -0.692
H -0.270 -1.237 3.310
H 1.505 -0.780 3.544
H 1.622 0.248 1.389
H -1.360 -1.652 1.405
H -1.945 -0.225 1.929
H 0.030 -3.405 -1.646
H -1.366 -2.423 -1.191
H -0.059 -2.716 -0.019
H 2.875 -0.498 -1.088
H 2.174 -1.635 0.089
H 2.692 -2.196 -1.507
H -2.260 0.135 -1.043
H -1.271 0.944 -2.266
H -2.180 2.862 -1.150
H -2.185 2.059 0.409
H -0.060 2.856 0.851
H 0.031 3.620 -0.726
H 1.675 1.514 -0.133
H 1.007 1.699 -1.742

**C=CN(N)[C@H]1CCC[C@H](B(O)O)[C@@H]1CC, C10H21BN2O2**

Rotational constants (GHz): 0.946, 0.422, 0.366

36
C=CN(N)[C@H]1CCC[C@H](B(O)O)[C@@H]1CC
C 3.271 1.685 1.784
C 2.124 1.086 1.430
N 1.409 1.285 0.263
N 2.062 1.995 -0.767
C 0.609 0.174 -0.266
C 1.476 -1.015 -0.678
C 0.639 -2.129 -1.294
C -0.485 -2.548 -0.353
C -1.366 -1.358 0.081
B -2.321 -0.902 -1.099
O -3.686 -1.008 -1.023
O -1.818 -0.435 -2.277
C -0.477 -0.267 0.720
C -1.273 0.897 1.317
C -1.868 1.882 0.317
H 3.785 2.392 1.152
H 3.692 1.478 2.755
H 1.650 0.397 2.116
H 2.092 2.970 -0.493
H 3.031 1.683 -0.829
H 0.131 0.579 -1.156
H 2.237 -0.678 -1.384
H 1.998 -1.390 0.209
H 0.217 -1.781 -2.238
H 1.270 -2.990 -1.519
H -0.044 -2.991 0.546
H -1.095 -3.326 -0.818
H -2.017 -1.720 0.887
H -3.988 -1.339 -0.177
H -2.522 -0.222 -2.895
H 0.024 -0.770 1.558
H -0.619 1.453 1.991
H -2.069 0.478 1.939
H -2.359 2.698 0.845
H -2.617 1.425 -0.329
H -1.093 2.312 -0.315

**C=CN(N)[C@H]1CCC[C@@H](B(O)O)[C@@H]1CC, C10H21BN2O2**

Rotational constants (GHz): 0.934, 0.394, 0.318

36
C=CN(N)[C@H]1CCC[C@@H](B(O)O)[C@@H]1CC
C -3.943 -1.283 0.082
C -2.900 -0.591 -0.411
N -1.957 0.086 0.309
N -1.987 0.047 1.707
C -0.754 0.644 -0.286
C -0.614 2.112 0.107
C 0.589 2.761 -0.562
C 1.858 1.993 -0.227
C 1.739 0.512 -0.625
B 3.084 -0.224 -0.249
O 3.301 -0.565 1.052
O 4.083 -0.502 -1.145
C 0.518 -0.157 0.034
C 0.417 -1.624 -0.407
C -0.279 -2.560 0.575
H -4.133 -1.379 1.140
H -4.629 -1.754 -0.603
H -2.753 -0.522 -1.482
H -2.862 0.456 2.018
H -1.987 -0.923 2.013
H -0.914 0.589 -1.369
H -1.536 2.632 -0.157
H -0.509 2.165 1.192
H 0.446 2.767 -1.647
H 0.677 3.802 -0.248
H 2.044 2.053 0.849
H 2.719 2.449 -0.723
H 1.592 0.472 -1.715
H 4.161 -0.974 1.173
H 3.858 -0.250 -2.040
H 0.666 -0.126 1.118
H -0.077 -1.674 -1.383
H 1.429 -2.007 -0.566
H -1.351 -2.384 0.623
H -0.140 -3.600 0.279
H 0.144 -2.441 1.574

**C=CN(N)c1c(C)c(NN)cc(F)c1Br, C9H12BrFN4**

Rotational constants (GHz): 0.642, 0.370, 0.264

27
C=CN(N)c1c(C)c(NN)cc(F)c1Br
C -0.534 2.954 0.654
C -0.742 2.741 -0.652
N -0.725 1.511 -1.287
N -1.306 1.474 -2.571
C -0.696 0.321 -0.512
C 0.539 -0.256 -0.209
C 1.823 0.360 -0.681
C 0.569 -1.437 0.556
N 1.808 -2.032 0.802
N 1.831 -3.019 1.810
C -0.610 -2.027 1.000
C -1.814 -1.425 0.692
F -2.939 -1.991 1.142
C -1.884 -0.257 -0.044
Br -3.558 0.540 -0.351
H -0.383 2.144 1.353
H -0.522 3.965 1.025
H -0.909 3.552 -1.346
H -0.747 0.861 -3.149
H -2.247 1.096 -2.520
H 2.421 -0.365 -1.236
H 1.621 1.215 -1.319
H 2.423 0.715 0.161
H 2.565 -1.368 0.846
H 2.091 -2.620 2.704
H 2.515 -3.716 1.553
H -0.590 -2.935 1.580

**C=CN(N)c1c(Cl)[nH]c([C@H](COCC)CC(C)=O)c1OB(O)O, C13H21BClN3O5**

Rotational constants (GHz): 0.261, 0.198, 0.180

44
C=CN(N)c1c(Cl)[nH]c([C@H](COCC)CC(C)=O)c1OB(O)O
C -2.518 -3.534 -1.975
C -2.133 -2.256 -1.865
N -2.461 -1.387 -0.836
N -3.131 -1.893 0.299
C -1.588 -0.328 -0.560
C -1.946 0.942 -0.177
Cl -3.489 1.617 0.044
N -0.815 1.671 0.048
C 0.302 0.898 -0.201
C 1.695 1.373 0.034
C 1.994 1.429 1.530
O 1.924 0.120 2.047
C 1.270 0.017 3.304
C -0.240 0.061 3.179
C 1.987 2.718 -0.644
C 1.939 2.556 -2.155
C 0.703 3.025 -2.872
O 2.866 2.037 -2.735
C -0.160 -0.340 -0.560
O 0.643 -1.387 -0.907
B 0.660 -2.558 -0.196
O 1.534 -3.536 -0.561
O -0.179 -2.756 0.862
H -3.115 -4.031 -1.225
H -2.241 -4.091 -2.855
H -1.538 -1.787 -2.638
H -2.606 -2.691 0.651
H -4.040 -2.218 -0.008
H -0.819 2.630 0.342
H 2.362 0.627 -0.401
H 1.275 2.088 2.029
H 2.996 1.839 1.695
H 1.633 0.801 3.977
H 1.586 -0.941 3.715
H -0.582 1.016 2.779
H -0.587 -0.728 2.514
H -0.699 -0.073 4.159
H 2.993 3.042 -0.379
H 1.282 3.484 -0.311
H -0.170 2.512 -2.464
H 0.790 2.825 -3.935
H 0.560 4.093 -2.703
H 2.077 -3.273 -1.305
H -0.016 -3.614 1.259